Bond dissociation enthalpy by substituent (computed, isolated molecules, 298.15 K, ±0.5 kcal/mol):

| substituent | molecule | product | bond dissociation enthalpy (kcal/mol) |
| --- | --- | --- | --- |
| dimethylamino | CN(C)c1cccnc1F | CN(C)c1cc[c]nc1F + [H] | 109.1 |
| hydroxymethyl | OCc1cccnc1F | OCc1cc[c]nc1F + [H] | 109.2 |
| carbamoyl | NC(=O)c1cccnc1F | NC(=O)c1cc[c]nc1F + [H] | 109.3 |
| methylsulfinyl | CS(=O)c1cccnc1F | CS(=O)c1cc[c]nc1F + [H] | 109.6 |
| acetamido | CC(=O)Nc1cccnc1F | CC(=O)Nc1cc[c]nc1F + [H] | 110.1 |

| substituent | molecule | product | bond dissociation enthalpy (kcal/mol) |
| --- | --- | --- | --- |
| bromo | N=C(CC1CCC1)OCBr | N=[C]CC1CCC1 + [O]CBr | 93.6 |
| H | COC(=N)CC1CCC1 | C[O] + N=[C]CC1CCC1 | 97.2 |
| chloromethyl | N=C(CC1CCC1)OCCCl | N=[C]CC1CCC1 + [O]CCCl | 98.1 |
| 2-furyl | N=C(CC1CCC1)OCc1ccco1 | N=[C]CC1CCC1 + [O]Cc1ccco1 | 99.1 |
| methoxycarbonyl | COC(=O)COC(=N)CC1CCC1 | COC(=O)C[O] + N=[C]CC1CCC1 | 100.3 |

| substituent | molecule | product | bond dissociation enthalpy (kcal/mol) |
| --- | --- | --- | --- |
| bromo | CS(=O)(=O)CNC(=O)c1cccc(Br)c1 | CS(=O)(=O)CN[C]=O + Brc1c[c]ccc1 | 102.6 |
| carbamoyl | CS(=O)(=O)CNC(=O)c1cccc(C(N)=O)c1 | CS(=O)(=O)CN[C]=O + NC(=O)c1c[c]ccc1 | 103.5 |
| methyl | Cc1cccc(C(=O)NCS(C)(=O)=O)c1 | Cc1c[c]ccc1 + CS(=O)(=O)CN[C]=O | 103.6 |
| acetamido | CC(=O)Nc1cccc(C(=O)NCS(C)(=O)=O)c1 | CC(=O)Nc1c[c]ccc1 + CS(=O)(=O)CN[C]=O | 104.1 |
| dimethylamino | CN(C)c1cccc(C(=O)NCS(C)(=O)=O)c1 | CN(C)c1c[c]ccc1 + CS(=O)(=O)CN[C]=O | 104.2 |